# Calculated enthalpies of isomers (isolated molecules, 298.15 K, from a machine-learned potential, ±0.014 eV)

## C12H18ClN5O3S

isomer	relative enthalpy (eV)
O=C(N[C@H]1CN[C@H]2CCN[C@H]2C1)OCc1nc(Cl)c(NO)s1	0.000
O=C(N[C@H]1CN[C@@H]2CCN[C@H]2C1)OCc1nc(Cl)c(NO)s1	0.094
O=C(N[C@H]1CN[C@@H]2CCN[C@@H]2C1)OCc1nc(Cl)c(NO)s1	0.061
O=C(N[C@H]1CN[C@H]2CCN[C@@H]2C1)OCc1nc(Cl)c(NO)s1	0.102

## C17H24N2O2

isomer	relative enthalpy (eV)
CC(=O)n1cncc1C#CCO[C@H]1CCC[C@H]1C(C)(C)C	0.070
CC(=O)n1cncc1C#CCO[C@H]1CCC[C@@H]1C(C)(C)C	0.000